Computed bond dissociation enthalpy by substituent (gas phase, 298.15 K, machine-learned potential, ±1.8 kJ/mol):

| substituent | molecule | product | bond dissociation enthalpy (kJ/mol) |
| --- | --- | --- | --- |
| dimethylamino | CN(C)CC#CCCO | [C]#CCN(C)C + [CH2]CO | 524 |
| methyl | CCC#CCCO | [C]#CCC + [CH2]CO | 526 |
| ethyl | CCCC#CCCO | [C]#CCCC + [CH2]CO | 526 |
| isopropyl | CC(C)CC#CCCO | [C]#CCC(C)C + [CH2]CO | 526 |
| tert-butyl | CC(C)(C)CC#CCCO | [C]#CCC(C)(C)C + [CH2]CO | 526 |
| methoxy | COCC#CCCO | [C]#CCOC + [CH2]CO | 527 |
| cyclopropyl | OCCC#CCC1CC1 | [CH2]CO + [C]#CCC1CC1 | 528 |
| hydroxy | OCC#CCCO | [C]#CCO + [CH2]CO | 528 |
| mercapto | OCCC#CCS | [CH2]CO + [C]#CCS | 529 |
| carbamoyl | NC(=O)CC#CCCO | [C]#CCC(N)=O + [CH2]CO | 531 |
| acetyl | CC(=O)CC#CCCO | [C]#CCC(C)=O + [CH2]CO | 534 |
| acetoxy | CC(=O)OCC#CCCO | [C]#CCOC(C)=O + [CH2]CO | 537 |